**Enthalpies of isomers (calculated, gas phase, 298.15 K, ±0.3 kcal/mol)**

C4H5F3O2:

isomer,ΔH relative to the lowest isomer listed (kcal/mol)
O/C=C\OCC(F)(F)F,0.0
O/C=C/OCC(F)(F)F,3.8

C13H21NO2S2:

isomer,ΔH relative to the lowest isomer listed (kcal/mol)
O=C(O[C@@H]1CCNC1)[C@@H]1C[C@H]2SCCC[C@H]2CS1,2.8
O=C(O[C@@H]1CCNC1)[C@@H]1C[C@H]2SCCC[C@@H]2CS1,0.0
O=C(O[C@@H]1CCNC1)[C@@H]1C[C@@H]2SCCC[C@H]2CS1,1.8
O=C(O[C@@H]1CCNC1)[C@H]1C[C@@H]2SCCC[C@H]2CS1,0.1

C11H21F4N2OP:

isomer,ΔH relative to the lowest isomer listed (kcal/mol)
C[C@@]1([P@@](CF)CC(F)(F)F)CC[C@H](N)N(CCO)C1,0.7
C[C@@]1([P@@](CF)CC(F)(F)F)CC[C@@H](N)N(CCO)C1,1.7
C[C@@]1([P@](CF)CC(F)(F)F)CC[C@H](N)N(CCO)C1,0.0
C[C@@]1([P@](CF)CC(F)(F)F)CC[C@@H](N)N(CCO)C1,2.2

C12H14O3S:

isomer,ΔH relative to the lowest isomer listed (kcal/mol)
C=C[C@@H](OC/C=C/OC(C)=O)c1cccs1,1.9
C=C[C@@H](OC/C=C\OC(C)=O)c1cccs1,0.0